# Electron affinities of radicals, calculated (gas phase, 298.15 K, from a machine-learned potential, ±0.03 eV)

radical: anion; electron affinity (eV)
Cc1ccc([CH]C(=O)C(=O)CCl)cc1: Cc1ccc([CH-]C(=O)C(=O)CCl)cc1; 2.727
Cc1ccc(CC(=O)C(=O)[CH]Cl)cc1: Cc1ccc(CC(=O)C(=O)[CH-]Cl)cc1; 2.668